Conformers, computed (isolated molecules, atoms numbered as in the SMILES, hydrogens last, from a machine-learned potential, ±0.004 eV):

**CC(=O)N[C@@H]1CCO[C@H](S(=O)(=O)c2ccccc2)C1**

conformer: shape | relative energy (eV)
- 1: C1-C2-N4-C5 179°; C2-N4-C5-C6 -83°; O8-C9-S10-O11 -61°; C9-S10-C13-C14 -91°; N4 on C5 axial; S10 on C9 axial; hydrogen bond N4-H···O11 1.96 Å | 0.000
- 2: C1-C2-N4-C5 -175°; C2-N4-C5-C6 -160°; O8-C9-S10-O11 -57°; C9-S10-C13-C14 -88° | 0.222
- 3: C1-C2-N4-C5 178°; C2-N4-C5-C6 -79°; O8-C9-S10-O11 -59°; C9-S10-C13-C14 -87° | 0.252
- 4: C1-C2-N4-C5 -176°; C2-N4-C5-C6 -162°; O8-C9-S10-O11 170°; C9-S10-C13-C14 -94° | 0.282
- 5: C1-C2-N4-C5 176°; C2-N4-C5-C6 63°; O8-C9-S10-O11 173°; C9-S10-C13-C14 93° | 0.288

**COc1c(S(C)(=O)=O)nn(B(O)O)c1C(C)=O**

- 1: C1-O2-C3-C4 0°; C3-C4-S5-C6 180°; N9-N10-B11-O12 0°; N10-B11-O12-H24 0°; N10-B11-O13-H25 0°; hydrogen bond O12-H···N9 2.10 Å; hydrogen bond O13-H···O17 1.66 Å | 0.000
- 2: C1-O2-C3-C4 82°; C3-C4-S5-C6 73°; N9-N10-B11-O12 -1°; N10-B11-O12-H24 -1°; N10-B11-O13-H25 0°; hydrogen bond O12-H···N9 2.10 Å; hydrogen bond O13-H···O17 1.68 Å | 0.059
- 3: C1-O2-C3-C4 -19°; C3-C4-S5-C6 -170°; N9-N10-B11-O12 -150°; N10-B11-O12-H24 -179°; N10-B11-O13-H25 -1° | 0.305

**CN(C)c1nc(N)ccc1C(=O)O**

- 1: C1-N2-C4-N5 43°; N5-C6-N7-H20 -17°; C9-C10-C11-O12 6°; C10-C11-O13-H24 -1° | 0.000
- 2: C1-N2-C4-N5 -147°; N5-C6-N7-H20 -17°; C9-C10-C11-O12 -156°; C10-C11-O13-H24 -175° | 0.060
- 3: C1-N2-C4-N5 8°; N5-C6-N7-H20 -158°; C9-C10-C11-O12 25°; C10-C11-O13-H24 177° | 0.114

**NC/C(=N/c1ncncn1)c1c(/C=N/O)cnc2oc(Cl)nc12**

- 1: H24-N1-C2-C3 51°; N1-C2-C3-N4 -5°; C3-N4-C5-N6 -63°; C2-C3-C11-C12 117°; C11-C12-C13-N14 167° | 0.000
- 2: H24-N1-C2-C3 -82°; N1-C2-C3-N4 126°; C3-N4-C5-N6 122°; C2-C3-C11-C12 122°; C11-C12-C13-N14 163° | 0.051
- 3: H24-N1-C2-C3 -39°; N1-C2-C3-N4 26°; C3-N4-C5-N6 -128°; C2-C3-C11-C12 78°; C11-C12-C13-N14 2° | 0.075
- 4: H24-N1-C2-C3 -155°; N1-C2-C3-N4 11°; C3-N4-C5-N6 60°; C2-C3-C11-C12 -118°; C11-C12-C13-N14 -164° | 0.078